Proton affinities of C=CC(OCC=CCN)N(C)C, calculated (isolated molecules, 298.15 K, ±0.5 kcal/mol)

| ion formed | atom | proton affinity (kcal/mol) |
| --- | --- | --- |
| C=CC(OCC=CCN)[NH+](C)C | N | 237.2 |
| C=CC(OCC=CC[NH3+])N(C)C | N | 232.5 |